## Conformers (computed, isolated molecules, atoms numbered as in the SMILES, hydrogens last, from a machine-learned potential, ±0.004 eV)

### N#C[C@@](N)(Cc1ccc(F)cc1)B(O)O

| conformer | shape | ΔE (eV) |
| --- | --- | --- |
| 1 | C2-C3-N4-H16 -52°; C2-C3-C5-C6 170°; C3-C5-C6-C7 -95°; C2-C3-B13-O14 -43°; C3-B13-O14-H24 -178°; hydrogen bond O15-H···N4 2.22 Å | 0.000 |
| 2 | C2-C3-N4-H16 -57°; C2-C3-C5-C6 170°; C3-C5-C6-C7 87°; C2-C3-B13-O14 148°; C3-B13-O14-H24 2°; hydrogen bond O14-H···N4 2.28 Å | 0.062 |
| 3 | C2-C3-N4-H16 -169°; C2-C3-C5-C6 177°; C3-C5-C6-C7 87°; C2-C3-B13-O14 -40°; C3-B13-O14-H24 9° | 0.121 |
| 4 | C2-C3-N4-H16 -55°; C2-C3-C5-C6 57°; C3-C5-C6-C7 100°; C2-C3-B13-O14 43°; C3-B13-O14-H24 175° | 0.244 |

### CP(C)c1ccccc1/N=N/c1ccc2c(C(F)F)cnnc2c1

| conformer | shape | ΔE (eV) |
| --- | --- | --- |
| 1 | C1-P2-C4-C5 -11°; C8-C9-N10-N11 11°; N10-N11-C12-C13 6°; C15-C16-C17-F18 60° | 0.000 |
| 2 | C1-P2-C4-C5 10°; C8-C9-N10-N11 -8°; N10-N11-C12-C13 -6°; C15-C16-C17-F18 63° | 0.016 |
| 3 | C1-P2-C4-C5 11°; C8-C9-N10-N11 -3°; N10-N11-C12-C13 170°; C15-C16-C17-F18 179° | 0.073 |
| 4 | C1-P2-C4-C5 132°; C8-C9-N10-N11 -21°; N10-N11-C12-C13 -4°; C15-C16-C17-F18 59° | 0.093 |
| 5 | C1-P2-C4-C5 133°; C8-C9-N10-N11 -25°; N10-N11-C12-C13 -6°; C15-C16-C17-F18 63° | 0.116 |